Conformers, computed (isolated molecules, atoms numbered as in the SMILES, hydrogens last, ±0.4 kJ/mol)

**CCO[C@H]1CC[C@](CO[C@@H]2CCCCCS2)(NC(C)=O)CC1**

conformer	shape	ΔE (kJ/mol)
1	C1-C2-O3-C4 -125°; C2-O3-C4-C5 73°; C6-C7-C8-O9 63°; C7-C8-O9-C10 180°; C8-O9-C10-C11 -162°; O3 on C4 axial; C8 on C7 equatorial; N17 on C7 axial	0.0
2	C1-C2-O3-C4 60°; C2-O3-C4-C5 60°; C6-C7-C8-O9 -56°; C7-C8-O9-C10 -96°; C8-O9-C10-C11 -115°; O3 on C4 axial; C8 on C7 equatorial; N17 on C7 axial	9.7
3	C1-C2-O3-C4 -85°; C2-O3-C4-C5 157°; C6-C7-C8-O9 60°; C7-C8-O9-C10 164°; C8-O9-C10-C11 -86°; O3 on C4 axial; C8 on C7 equatorial; N17 on C7 axial	19.0
4	C1-C2-O3-C4 -179°; C2-O3-C4-C5 81°; C6-C7-C8-O9 -49°; C7-C8-O9-C10 -89°; C8-O9-C10-C11 -129°	22.4
5	C1-C2-O3-C4 -73°; C2-O3-C4-C5 113°; C6-C7-C8-O9 -175°; C7-C8-O9-C10 131°; C8-O9-C10-C11 -165°; O3 on C4 axial; C8 on C7 equatorial; N17 on C7 axial	23.8

**C=C[C@@]12CCO[C@@H]1SCN[C@@H]2OCOc1nnn[nH]1**

conformer	shape	ΔE (kJ/mol)
1	C1-C2-C3-C4 8°; N10-C11-O12-C13 76°; C11-O12-C13-O14 119°; O12-C13-O14-C15 -70°; C13-O14-C15-N16 -19°; C2 on C3 equatorial; C4 on C3 axial; O6 on C7 equatorial; O12 on C11 equatorial	0.0
2	C1-C2-C3-C4 33°; N10-C11-O12-C13 71°; C11-O12-C13-O14 127°; O12-C13-O14-C15 -70°; C13-O14-C15-N16 -8°; C2 on C3 axial; C4 on C3 equatorial; O6 on C7 axial; O12 on C11 axial	3.4
3	C1-C2-C3-C4 110°; N10-C11-O12-C13 68°; C11-O12-C13-O14 127°; O12-C13-O14-C15 -71°; C13-O14-C15-N16 -6°; C2 on C3 axial; C4 on C3 equatorial; O6 on C7 axial; O12 on C11 axial	5.8
4	C1-C2-C3-C4 125°; N10-C11-O12-C13 65°; C11-O12-C13-O14 77°; O12-C13-O14-C15 -177°; C13-O14-C15-N16 -1°; C2 on C3 equatorial; C4 on C3 axial; O6 on C7 equatorial; O12 on C11 equatorial	10.5
5	C1-C2-C3-C4 -102°; N10-C11-O12-C13 93°; C11-O12-C13-O14 -59°; O12-C13-O14-C15 -65°; C13-O14-C15-N16 -18°; C2 on C3 equatorial; C4 on C3 axial; O6 on C7 equatorial; O12 on C11 equatorial	11.3

**C=C[C@@]12CCO[C@H]1SCN[C@@H]2OCOc1nnn[nH]1**

conformer	shape	ΔE (kJ/mol)
1	C1-C2-C3-C4 25°; N10-C11-O12-C13 67°; C11-O12-C13-O14 -103°; O12-C13-O14-C15 106°; C13-O14-C15-N16 -1°; C2 on C3 axial; C4 on C3 equatorial; O6 on C7 equatorial; O12 on C11 axial; hydrogen bond N10-H···N16 2.16 Å	0.0
2	C1-C2-C3-C4 44°; N10-C11-O12-C13 82°; C11-O12-C13-O14 70°; O12-C13-O14-C15 70°; C13-O14-C15-N16 8°; C2 on C3 axial; C4 on C3 equatorial; O6 on C7 equatorial; O12 on C11 axial	5.4
3	C1-C2-C3-C4 48°; N10-C11-O12-C13 70°; C11-O12-C13-O14 75°; O12-C13-O14-C15 -170°; C13-O14-C15-N16 0°; C2 on C3 axial; C4 on C3 equatorial; O6 on C7 equatorial; O12 on C11 axial	8.6
4	C1-C2-C3-C4 49°; N10-C11-O12-C13 95°; C11-O12-C13-O14 -74°; O12-C13-O14-C15 179°; C13-O14-C15-N16 -1°; C2 on C3 axial; C4 on C3 equatorial; O6 on C7 equatorial; O12 on C11 axial	8.7
5	C1-C2-C3-C4 48°; N10-C11-O12-C13 128°; C11-O12-C13-O14 -75°; O12-C13-O14-C15 176°; C13-O14-C15-N16 0°; C2 on C3 axial; C4 on C3 equatorial; O6 on C7 equatorial; O12 on C11 axial	10.7